Calculated enthalpies of homolysis (isolated molecules, 298.15 K, some bonds left out, ±0.02 eV)

CC(=O)COCS(C)=O:

bond	radicals formed	enthalpy of homolysis (eV)
C-S	[CH2]OCC(C)=O + C[S]=O	2.206
C-S	CC(=O)COC[S]=O + methyl radical, [CH3]	2.444
C-C	acetyl radical, C[C]=O + [CH2]OCS(C)=O	3.515
C-O	CC(=O)C[O] + [CH2]S(C)=O	3.654
C-C	methyl radical, [CH3] + CS(=O)COC[C]=O	3.700
C-H	CC(=O)[CH]OCS(C)=O + hydrogen atom, [H]	3.787
C-H	CC(=O)CO[CH]S(C)=O + hydrogen atom, [H]	4.150
C-H	[CH2]C(=O)COCS(C)=O + hydrogen atom, [H]	4.235
C-H	[CH2]S(=O)COCC(C)=O + hydrogen atom, [H]	4.421

CC(=O)COCc1ccccc1:

bond	radicals formed	enthalpy of homolysis (eV)
C-O	CC(=O)C[O] + benzyl radical, [CH2]c1ccccc1	3.142
C-O	[CH2]C(C)=O + [O]Cc1ccccc1	3.418
C-C	acetyl radical, C[C]=O + [CH2]OCc1ccccc1	3.447
C-C	methyl radical, [CH3] + O=[C]COCc1ccccc1	3.660
C-H	CC(=O)[CH]OCc1ccccc1 + hydrogen atom, [H]	3.666
C-H	CC(=O)CO[CH]c1ccccc1 + hydrogen atom, [H]	3.708
C-H	[CH2]C(=O)COCc1ccccc1 + hydrogen atom, [H]	4.150
C-C	[CH2]OCC(C)=O + phenyl radical, [c]1ccccc1	4.325
C-H	CC(=O)COCc1c[c]ccc1 + hydrogen atom, [H]	4.890
C-H	CC(=O)COCc1[c]cccc1 + hydrogen atom, [H]	4.891
C-H	CC(=O)COCc1cc[c]cc1 + hydrogen atom, [H]	4.898